Conformers, computed (isolated molecules, atoms numbered as in the SMILES, hydrogens last, ±0.1 kcal/mol)

**C[S@@](=O)COC(=N)CBr**

conformer  shape                                                                    ΔE (kcal/mol)
1          C1-S2-C4-O5 169°; S2-C4-O5-C6 -82°; C4-O5-C6-N7 -2°; O5-C6-C8-Br9 178°   0.00
2          C1-S2-C4-O5 -54°; S2-C4-O5-C6 107°; C4-O5-C6-N7 -1°; O5-C6-C8-Br9 -180°  0.43
3          C1-S2-C4-O5 66°; S2-C4-O5-C6 87°; C4-O5-C6-N7 0°; O5-C6-C8-Br9 -180°     0.53

**O=C(NC(F)(F)C1CCCC1)C1CCCCC1**

conformer  shape                                                                                            ΔE (kcal/mol)
1          O1-C2-N3-C4 10°; C2-N3-C4-F5 73°; N3-C4-C7-C8 -178°; O1-C2-C12-C13 118°; C2 on C12 equatorial    0.00
2          O1-C2-N3-C4 -179°; C2-N3-C4-F5 -60°; N3-C4-C7-C8 180°; O1-C2-C12-C13 -50°; C2 on C12 equatorial  0.59
3          O1-C2-N3-C4 11°; C2-N3-C4-F5 74°; N3-C4-C7-C8 -50°; O1-C2-C12-C13 107°; C2 on C12 equatorial     1.29
4          O1-C2-N3-C4 3°; C2-N3-C4-F5 -58°; N3-C4-C7-C8 66°; O1-C2-C12-C13 -84°; C2 on C12 equatorial      2.08
5          O1-C2-N3-C4 -12°; C2-N3-C4-F5 -166°; N3-C4-C7-C8 42°; O1-C2-C12-C13 119°; C2 on C12 equatorial   2.74